## Computed conformers (isolated molecules, atoms numbered as in the SMILES, hydrogens last, machine-learned potential, ±0.1 kcal/mol)

### COC(=O)CNC(=O)CC(F)F

conformer	shape	relative energy (kcal/mol)
1	C1-O2-C3-O4 0°; O2-C3-C5-N6 179°; C3-C5-N6-C7 179°; C5-N6-C7-O8 1°; N6-C7-C9-C10 129°	0.00
2	C1-O2-C3-O4 -1°; O2-C3-C5-N6 -174°; C3-C5-N6-C7 69°; C5-N6-C7-O8 17°; N6-C7-C9-C10 66°	0.87
3	C1-O2-C3-O4 0°; O2-C3-C5-N6 172°; C3-C5-N6-C7 -76°; C5-N6-C7-O8 -12°; N6-C7-C9-C10 135°	1.17
4	C1-O2-C3-O4 0°; O2-C3-C5-N6 -179°; C3-C5-N6-C7 177°; C5-N6-C7-O8 -3°; N6-C7-C9-C10 -50°	1.66
5	C1-O2-C3-O4 0°; O2-C3-C5-N6 167°; C3-C5-N6-C7 -84°; C5-N6-C7-O8 -10°; N6-C7-C9-C10 -135°	1.69

### COC(=O)CNC(=O)CCCO

conformer	shape	relative energy (kcal/mol)
1	C1-O2-C3-O4 0°; O2-C3-C5-N6 172°; C3-C5-N6-C7 -73°; C5-N6-C7-O8 -14°; N6-C7-C9-C10 -99°; hydrogen bond O12-H···O8 2.06 Å	0.00
2	C1-O2-C3-O4 6°; O2-C3-C5-N6 14°; C3-C5-N6-C7 63°; C5-N6-C7-O8 11°; N6-C7-C9-C10 102°; hydrogen bond O12-H···O8 1.92 Å	1.29
3	C1-O2-C3-O4 5°; O2-C3-C5-N6 16°; C3-C5-N6-C7 64°; C5-N6-C7-O8 12°; N6-C7-C9-C10 168°; hydrogen bond O12-H···O8 2.08 Å	1.78
4	C1-O2-C3-O4 0°; O2-C3-C5-N6 178°; C3-C5-N6-C7 -171°; C5-N6-C7-O8 1°; N6-C7-C9-C10 60°; hydrogen bond N6-H···O12 1.96 Å	2.58
5	C1-O2-C3-O4 0°; O2-C3-C5-N6 2°; C3-C5-N6-C7 178°; C5-N6-C7-O8 -2°; N6-C7-C9-C10 -171°; hydrogen bond O12-H···O8 2.05 Å	2.80

### COC(=O)CNC(=O)CCO

conformer	shape	relative energy (kcal/mol)
1	C1-O2-C3-O4 -1°; O2-C3-C5-N6 -168°; C3-C5-N6-C7 68°; C5-N6-C7-O8 16°; N6-C7-C9-C10 86°; hydrogen bond O11-H···O4 1.96 Å	0.00
2	C1-O2-C3-O4 -1°; O2-C3-C5-N6 -172°; C3-C5-N6-C7 80°; C5-N6-C7-O8 12°; N6-C7-C9-C10 170°; hydrogen bond O11-H···O8 2.07 Å	2.19
3	C1-O2-C3-O4 2°; O2-C3-C5-N6 15°; C3-C5-N6-C7 67°; C5-N6-C7-O8 11°; N6-C7-C9-C10 91°	3.03
4	C1-O2-C3-O4 3°; O2-C3-C5-N6 15°; C3-C5-N6-C7 70°; C5-N6-C7-O8 8°; N6-C7-C9-C10 166°; hydrogen bond O11-H···O8 2.06 Å	3.52

### COC(=O)CNC(=O)CCc1ccccc1

conformer	shape	relative energy (kcal/mol)
1	C1-O2-C3-O4 1°; O2-C3-C5-N6 11°; C3-C5-N6-C7 96°; C5-N6-C7-O8 11°; N6-C7-C9-C10 134°	0.00
2	C1-O2-C3-O4 -1°; O2-C3-C5-N6 -170°; C3-C5-N6-C7 76°; C5-N6-C7-O8 13°; N6-C7-C9-C10 -140°	0.00
3	C1-O2-C3-O4 -1°; O2-C3-C5-N6 -169°; C3-C5-N6-C7 73°; C5-N6-C7-O8 12°; N6-C7-C9-C10 -139°	0.01
4	C1-O2-C3-O4 0°; O2-C3-C5-N6 180°; C3-C5-N6-C7 -176°; C5-N6-C7-O8 -2°; N6-C7-C9-C10 134°	0.03
5	C1-O2-C3-O4 0°; O2-C3-C5-N6 -180°; C3-C5-N6-C7 152°; C5-N6-C7-O8 12°; N6-C7-C9-C10 46°	0.54

### COC(=O)CNC(=O)CF

conformer	shape	relative energy (kcal/mol)
1	C1-O2-C3-O4 0°; O2-C3-C5-N6 180°; C3-C5-N6-C7 -180°; C5-N6-C7-O8 0°; N6-C7-C9-F10 0°	0.00
2	C1-O2-C3-O4 0°; O2-C3-C5-N6 176°; C3-C5-N6-C7 -86°; C5-N6-C7-O8 -10°; N6-C7-C9-F10 -3°	0.80
3	C1-O2-C3-O4 2°; O2-C3-C5-N6 2°; C3-C5-N6-C7 80°; C5-N6-C7-O8 7°; N6-C7-C9-F10 3°	1.92
4	C1-O2-C3-O4 0°; O2-C3-C5-N6 1°; C3-C5-N6-C7 -180°; C5-N6-C7-O8 0°; N6-C7-C9-F10 -1°	2.17
5	C1-O2-C3-O4 0°; O2-C3-C5-N6 -178°; C3-C5-N6-C7 -172°; C5-N6-C7-O8 -2°; N6-C7-C9-F10 -160°	4.69

### COC(=O)CNC(=O)CN

conformer	shape	relative energy (kcal/mol)
1	C1-O2-C3-O4 -1°; O2-C3-C5-N6 179°; C3-C5-N6-C7 -177°; C5-N6-C7-O8 0°; N6-C7-C9-N10 -13°	0.00
2	C1-O2-C3-O4 0°; O2-C3-C5-N6 -176°; C3-C5-N6-C7 84°; C5-N6-C7-O8 14°; N6-C7-C9-N10 23°; hydrogen bond N6-H···N10 2.16 Å	0.05
3	C1-O2-C3-O4 -1°; O2-C3-C5-N6 -171°; C3-C5-N6-C7 74°; C5-N6-C7-O8 11°; N6-C7-C9-N10 -11°	0.40
4	C1-O2-C3-O4 0°; O2-C3-C5-N6 -179°; C3-C5-N6-C7 -179°; C5-N6-C7-O8 -2°; N6-C7-C9-N10 164°	1.17